Torsional energies (calculated, isolated molecules, the rest relaxed at each angle, atoms numbered as in the SMILES, hydrogens last, from a machine-learned potential, ±0.1 kcal/mol)

[C-]#[N+]COc1ccccc1:

C3-O4-C5-C6 angle (degrees)  relative energy (kcal/mol)
0                            0.0
30                           0.7
60                           1.9
90                           1.9
120                          1.9
150                          0.8
180                          0.0
210                          0.8
240                          1.9
270                          1.9
300                          1.9
330                          0.7

C#C[C@@H]1CC[C@@H]1C(=C)C:

C5-C6-C7-C8 angle (degrees)  relative energy (kcal/mol)
0                            0.2
30                           0.8
60                           4.6
90                           4.2
120                          2.6
150                          1.7
180                          2.6
210                          2.4
240                          2.1
270                          3.8
300                          3.7
330                          1.8

Fc1ccc(CBr)cc1:

C4-C5-C6-Br7 angle (degrees)  relative energy (kcal/mol)
0                             2.1
30                            1.5
60                            0.5
90                            0.0
120                           0.4
150                           1.4
180                           2.1
210                           1.4
240                           0.4
270                           0.0
300                           0.5
330                           1.5